A relaxed molecule: calculated positions (pm); atoms in the order of the SMILES, hydrogens last

C/N=C(\CCO)CS(C)(=O)=O:

Double bonds: N2=C3, S8=O10, S8=O11

Angles: C1–N2–C3 119°, N2–C3–C4 127°, N2–C3–C7 116°, C4–C3–C7 116°, C3–C4–C5 112°, C4–C5–O6 112°, C3–C7–S8 113°, C7–S8–C9 105°, C7–S8–O10 107°, C7–S8–O11 108°, C9–S8–O10 109°, C9–S8–O11 108°, O10–S8–O11 119°

N2=C3 E: C1 and C7 on opposite sides

Positions:
C1 7.8 195.6 173.0
N2 -0.7 53.1 142.9
C3 70.5 5.5 48.8
C4 168.1 80.3 -38.0
C5 114.5 100.9 -180.0
O6 -7.1 172.2 -179.8
C7 53.3 -141.9 19.3
S8 -104.9 -181.9 -53.3
C9 -219.7 -169.7 79.5
O10 -98.3 -318.4 -96.3
O11 -137.3 -79.6 -149.6
H12 -66.8 219.4 248.1
H13 -10.6 256.1 84.2
H14 105.9 221.2 213.2
H15 261.4 23.5 -43.5
H16 190.5 177.4 5.6
H17 187.0 159.7 -236.2
H18 102.8 5.0 -230.8
H19 -77.3 106.4 -172.2
H20 124.5 -178.6 -54.7
H21 62.3 -202.2 109.4
H22 -199.3 -249.3 150.4
H23 -208.8 -72.0 125.6
H24 -317.9 -182.6 34.2